Conformers (calculated, gas phase, atoms numbered as in the SMILES, hydrogens last, ±0.4 kJ/mol)

ClC[C@@H]1[C@H]2[C@H](c3ccco3)[C@@H]12:

conformer: shape | energy above the lowest (kJ/mol)
- 1: Cl1-C2-C3-C4 -82°; C4-C5-C6-C7 144° | 0.0
- 2: Cl1-C2-C3-C4 36°; C4-C5-C6-C7 -33° | 4.0
- 3: Cl1-C2-C3-C4 150°; C4-C5-C6-C7 -142° | 9.3

CC(C)(C[Si](C)(C)C)c1cnc2ccnc(S)c2n1:

- 1: C1-C2-C4-Si5 -173°; C2-C4-Si5-C6 -176°; C1-C2-C9-C10 56°; N15-C16-S17-H40 -180° | 0.0
- 2: C1-C2-C4-Si5 177°; C2-C4-Si5-C6 -82°; C1-C2-C9-C10 63°; N15-C16-S17-H40 -179° | 0.2
- 3: C1-C2-C4-Si5 -72°; C2-C4-Si5-C6 -74°; C1-C2-C9-C10 -168°; N15-C16-S17-H40 -1° | 0.3
- 4: C1-C2-C4-Si5 -60°; C2-C4-Si5-C6 -50°; C1-C2-C9-C10 -180°; N15-C16-S17-H40 180° | 0.5
- 5: C1-C2-C4-Si5 -57°; C2-C4-Si5-C6 -45°; C1-C2-C9-C10 -180°; N15-C16-S17-H40 0° | 1.0